Calculated tautomeric equilibria (gas phase, 298.15 K, ±2 kJ/mol):

tautomer A	tautomer B	ΔH (A to B) (kJ/mol)	ΔG (A to B) (kJ/mol)
CC(=O)Oc1cc(N)nc(C=O)n1	C=C(O)Oc1cc(N)nc(C=O)n1	81	85
CC(=O)Oc1cc(N)nc(C=O)n1	C=C(O)Oc1cc(=N)nc(C=O)[nH]1	174	176
CC(=O)Oc1cc(N)nc(C=O)n1	CC(=O)Oc1cc(=N)[nH]c(C=O)n1	45	47
CC(=O)Oc1cc(N)nc(C=O)n1	C=C(O)Oc1cc(=N)[nH]c(C=O)n1	141	146
CNC(=O)C(N)Oc1ccccc1	CN=C(O)C(N)Oc1ccccc1	61	60
CNC(=O)C(N)Oc1ccccc1	CNC(O)C(=N)Oc1ccccc1	74	75
CNC(=O)C(N)Oc1ccccc1	CNC(O)=C(N)Oc1ccccc1	101	103
Cc1cc(CO)n[nH]1	Cc1cc(CO)[nH]n1	2	3
O=C(CC1CCCC1)c1ncc(B(O)O)o1	OB(O)c1cnc(C(O)=CC2CCCC2)o1	18	18